## Conformers (calculated, gas phase, atoms numbered as in the SMILES, hydrogens last, from a machine-learned potential, ±0.4 kJ/mol)

### O=C(N[C@@]12CCSCC[C@H]1CCO2)c1nnn[nH]1

conformer: shape, relative energy (kJ/mol)
- 1: O1-C2-N3-C4 11°; C2-N3-C4-C5 169°; O1-C2-C14-N15 178°, 0.0
- 2: O1-C2-N3-C4 -11°; C2-N3-C4-C5 45°; O1-C2-C14-N15 180°, 0.2
- 3: O1-C2-N3-C4 3°; C2-N3-C4-C5 156°; O1-C2-C14-N15 178°, 3.7
- 4: O1-C2-N3-C4 1°; C2-N3-C4-C5 56°; O1-C2-C14-N15 179°, 10.8
- 5: O1-C2-N3-C4 -6°; C2-N3-C4-C5 -50°; O1-C2-C14-N15 -180°, 13.3

### O=C(N[C@@]12CNCC[C@H]1[C@@H]1CC[C@@H]1C2)c1ccccc1

- 1: O1-C2-N3-C4 1°; C2-N3-C4-C5 157°; O1-C2-C15-C16 -157°; N3 on C4 axial; C14 on C4 equatorial; C10 on C9 equatorial; hydrogen bond N3-H···N6 2.18 Å, 0.0
- 2: O1-C2-N3-C4 9°; C2-N3-C4-C5 63°; O1-C2-C15-C16 158°; N3 on C4 axial; C14 on C4 equatorial; C10 on C9 equatorial, 1.1
- 3: O1-C2-N3-C4 12°; C2-N3-C4-C5 61°; O1-C2-C15-C16 -149°; N3 on C4 axial; C14 on C4 equatorial; C10 on C9 equatorial, 2.4